Computed heats of reaction (gas phase, 298.15 K, ±2 to 4 kJ/mol):

reaction: ΔH (kJ/mol)
- C=C([SiH3])C=CC(C)C + [H][H] (hydrogen) -> CC(C)C=CC(C)[SiH3]: -105
- C=C([SiH3])C=CC(C)C + Cl (hydrogen chloride) -> C=C([SiH3])C(Cl)CC(C)C: -44
- C=C([SiH3])C=CC(C)C + [H][H] (hydrogen) -> C=C([SiH3])CCC(C)C: -101
- C=C([SiH3])C=CC(C)C + Br (hydrogen bromide) -> CC(C)C=CC([SiH3])CBr: -51
- C=COC(C=CO)S(C)=O + BrBr (bromine) -> CS(=O)C(C=CO)OC(Br)CBr: -117
- C=COC(C=CO)S(C)=O + O (water) -> CS(=O)C(C=CO)OCCO: -23
- C=COC(C=CO)S(C)=O + C=CC=C (1,3-butadiene) -> C=COC(C1CC=CCC1O)S(C)=O: -137
- C=COC(C=CO)S(C)=O + C=CC=C (1,3-butadiene) -> CS(=O)C(C=CO)OC1CC=CCC1: -166
- CC(C)C1=CC2C=CCC1C2 + Br (hydrogen bromide) -> CC(C)C1(Br)CC2C=CCC1C2: -78
- CC(C)C1=CC2C=CCC1C2 + BrBr (bromine) -> CC(C)C1=CC2CC1CC(Br)C2Br: -132
- CC(C)C1=CC2C=CCC1C2 + O (water) -> CC(C)C1=CC2CC1CCC2O: -48
- CC(C)C1=CC2C=CCC1C2 + C (methane) -> CC1=CC2C=CCC1C2 + CCC (propane): 16
- C#CC1C=CCOO1 + ClCl (chlorine) -> C#CC1(Cl)C=CCOO1 + Cl (hydrogen chloride): -120
- C#CC1C=CCOO1 + Br (hydrogen bromide) -> C#CC1OOCCC1Br: -77
- C#CC1C=CCOO1 + C (methane) -> C#C (acetylene) + CC1C=CCOO1: 4
- C#CC1C=CCOO1 + Cl (hydrogen chloride) -> C#CC1CC(Cl)COO1: -72
- C=CC(CN)OC(=O)CC(=C)C + O (water) -> C=C(C)CC(=O)O + C=CC(O)CN: 8
- C=CC(CN)OC(=O)CC(=C)C + [H][H] (hydrogen) -> C=C(C)CC(=O)OC(CC)CN: -133
- C=CC(CN)OC(=O)CC(=C)C + BrBr (bromine) -> C=C(C)CC(=O)OC(CN)C(Br)CBr: -115
- C=CC(CN)OC(=O)CC(=C)C + ClCl (chlorine) -> C=CC(CN)OC(=O)C(Cl)C(=C)C + Cl (hydrogen chloride): -105
- Fc1cccc(NCC(F)(F)F)c1 + ClCl (chlorine) -> Fc1cc(Cl)cc(NCC(F)(F)F)c1 + Cl (hydrogen chloride): -120
- Fc1cccc(NCC(F)(F)F)c1 + ClCl (chlorine) -> Fc1cccc(NC(Cl)C(F)(F)F)c1 + Cl (hydrogen chloride): -120
- Fc1cccc(NCC(F)(F)F)c1 + C (methane) -> CCNc1cccc(F)c1 + FC(F)F (fluoroform): 26
- Fc1cccc(NCC(F)(F)F)c1 + O[N+](=O)[O-] (nitric acid) -> O=[N+]([O-])c1ccc(NCC(F)(F)F)cc1F + O (water): -104
- O=S(=O)(Nc1nnn[nH]1)c1ncc(O)nc1Cl + ClCl (chlorine) -> O=S(=O)(Nc1nnn[nH]1)c1nc(Cl)c(O)nc1Cl + Cl (hydrogen chloride): -111
- O=S(=O)(Nc1nnn[nH]1)c1ncc(O)nc1Cl + O[N+](=O)[O-] (nitric acid) -> O=[N+]([O-])c1nc(S(=O)(=O)Nc2nnn[nH]2)c(Cl)nc1O + O (water): -96
- CSc1ccc2cccc(Cl)c2c1 + ClCl (chlorine) -> ClCSc1ccc2cccc(Cl)c2c1 + Cl (hydrogen chloride): -106
- CSc1ccc2cccc(Cl)c2c1 + OO (hydrogen peroxide) -> CS(=O)c1ccc2cccc(Cl)c2c1 + O (water): -207
- CSc1ccc2cccc(Cl)c2c1 + ClCl (chlorine) -> CSc1cc2c(Cl)cccc2cc1Cl + Cl (hydrogen chloride): -110
- CSc1ccc2cccc(Cl)c2c1 + O[N+](=O)[O-] (nitric acid) -> CSc1ccc2c([N+](=O)[O-])ccc(Cl)c2c1 + O (water): -109